## Bond strengths (calculated, isolated molecules, 298.15 K, machine-learned potential, ±1.8 kJ/mol)

### CC=CS

| bond | radicals formed | bond dissociation enthalpy (kJ/mol) |
| --- | --- | --- |
| C-H | C[C]=CS + hydrogen atom ([H]) | 451 |
| C-H | CC=[C]S + hydrogen atom ([H]) | 437 |
| C-C | methyl radical ([CH3]) + [CH]=CS | 424 |
| C-S | [CH]=CC + sulfanyl radical ([SH]) | 361 |
| C-H | [CH2]C=CS + hydrogen atom ([H]) | 353 |
| S-H | CC=C[S] + hydrogen atom ([H]) | 330 |

### CCC=CC(=O)OC

| bond | radicals formed | bond dissociation enthalpy (kJ/mol) |
| --- | --- | --- |
| C-H | CCC=[C]C(=O)OC + hydrogen atom ([H]) | 471 |
| C-H | CC[C]=CC(=O)OC + hydrogen atom ([H]) | 455 |
| C-C | [CH]=CCC + CO[C]=O | 448 |
| C-C | ethyl radical ([CH2]C) + [CH]=CC(=O)OC | 430 |
| C-H | [CH2]CC=CC(=O)OC + hydrogen atom ([H]) | 427 |
| C-O | CCC=C[C]=O + methoxy radical (C[O]) | 416 |
| C-H | [CH2]OC(=O)C=CCC + hydrogen atom ([H]) | 414 |
| C-O | CCC=CC([O])=O + methyl radical ([CH3]) | 366 |
| C-H | C[CH]C=CC(=O)OC + hydrogen atom ([H]) | 344 |
| C-C | methyl radical ([CH3]) + [CH2]C=CC(=O)OC | 308 |

### CCC=CC(N)=O

| bond | radicals formed | bond dissociation enthalpy (kJ/mol) |
| --- | --- | --- |
| N-H | CCC=CC([NH])=O + hydrogen atom ([H]) | 465 |
| C-H | CCC=[C]C(N)=O + hydrogen atom ([H]) | 461 |
| C-H | CC[C]=CC(N)=O + hydrogen atom ([H]) | 451 |
| C-H | [CH2]CC=CC(N)=O + hydrogen atom ([H]) | 426 |
| C-C | ethyl radical ([CH2]C) + [CH]=CC(N)=O | 423 |
| C-C | [CH]=CCC + N[C]=O | 420 |
| C-N | CCC=C[C]=O + amino radical ([NH2]) | 408 |
| C-H | C[CH]C=CC(N)=O + hydrogen atom ([H]) | 349 |
| C-C | methyl radical ([CH3]) + [CH2]C=CC(N)=O | 308 |

### CCC=CCC

| bond | radicals formed | bond dissociation enthalpy (kJ/mol) |
| --- | --- | --- |
| C-H | CC[C]=CCC + hydrogen atom ([H]) | 453 |
| C-H | [CH2]CC=CCC + hydrogen atom ([H]) | 425 |
| C-C | ethyl radical ([CH2]C) + [CH]=CCC | 420 |
| C-H | C[CH]C=CCC + hydrogen atom ([H]) | 356 |
| C-C | methyl radical ([CH3]) + [CH2]C=CCC | 313 |

### CCC=CCC1CCC1

| bond | radicals formed | bond dissociation enthalpy (kJ/mol) |
| --- | --- | --- |
| C-H | CC[C]=CCC1CCC1 + hydrogen atom ([H]) | 453 |
| C-H | CCC=[C]CC1CCC1 + hydrogen atom ([H]) | 453 |
| C-H | [CH2]CC=CCC1CCC1 + hydrogen atom ([H]) | 425 |
| C-C | [CH]=CCC + [CH2]C1CCC1 | 421 |
| C-H | CCC=CCC1[CH]CC1 + hydrogen atom ([H]) | 420 |
| C-C | ethyl radical ([CH2]C) + [CH]=CCC1CCC1 | 420 |
| C-H | CCC=CCC1C[CH]C1 + hydrogen atom ([H]) | 418 |
| C-H | CCC=CC[C]1CCC1 + hydrogen atom ([H]) | 414 |
| C-H | CCC=C[CH]C1CCC1 + hydrogen atom ([H]) | 357 |
| C-H | C[CH]C=CCC1CCC1 + hydrogen atom ([H]) | 355 |
| C-C | [CH2]C=CCC + [CH]1CCC1 | 318 |
| C-C | methyl radical ([CH3]) + [CH2]C=CCC1CCC1 | 314 |

### CCC=CCCC

| bond | radicals formed | bond dissociation enthalpy (kJ/mol) |
| --- | --- | --- |
| C-H | CCC=[C]CCC + hydrogen atom ([H]) | 453 |
| C-H | CC[C]=CCCC + hydrogen atom ([H]) | 453 |
| C-H | [CH2]CC=CCCC + hydrogen atom ([H]) | 425 |
| C-H | [CH2]CCC=CCC + hydrogen atom ([H]) | 424 |
| C-C | [CH]=CCC + [CH2]CC | 423 |
| C-C | ethyl radical ([CH2]C) + [CH]=CCCC | 419 |
| C-H | C[CH]CC=CCC + hydrogen atom ([H]) | 414 |
| C-C | [CH2]CC=CCC + methyl radical ([CH3]) | 375 |
| C-H | CC[CH]C=CCC + hydrogen atom ([H]) | 358 |
| C-H | C[CH]C=CCCC + hydrogen atom ([H]) | 355 |
| C-C | methyl radical ([CH3]) + [CH2]C=CCCC | 313 |
| C-C | [CH2]C=CCC + ethyl radical ([CH2]C) | 310 |

### CCC=CCNC(C)=O

| bond | radicals formed | bond dissociation enthalpy (kJ/mol) |
| --- | --- | --- |
| C-H | CCC=[C]CNC(C)=O + hydrogen atom ([H]) | 459 |
| C-H | CC[C]=CCNC(C)=O + hydrogen atom ([H]) | 452 |
| N-H | CCC=CC[N]C(C)=O + hydrogen atom ([H]) | 452 |
| C-H | [CH2]CC=CCNC(C)=O + hydrogen atom ([H]) | 425 |
| C-C | ethyl radical ([CH2]C) + [CH]=CCNC(C)=O | 420 |
| C-H | [CH2]C(=O)NCC=CCC + hydrogen atom ([H]) | 412 |
| C-N | CCC=CC[NH] + acetyl radical (C[C]=O) | 405 |
| C-C | [CH]=CCC + [CH2]NC(C)=O | 396 |
| C-C | CCC=CCN[C]=O + methyl radical ([CH3]) | 368 |
| C-H | C[CH]C=CCNC(C)=O + hydrogen atom ([H]) | 356 |
| C-N | [CH2]C=CCC + CC([NH])=O | 338 |
| C-H | CCC=C[CH]NC(C)=O + hydrogen atom ([H]) | 334 |
| C-C | methyl radical ([CH3]) + [CH2]C=CCNC(C)=O | 315 |

### CCC=CCO

| bond | radicals formed | bond dissociation enthalpy (kJ/mol) |
| --- | --- | --- |
| C-H | CCC=[C]CO + hydrogen atom ([H]) | 459 |
| C-H | CC[C]=CCO + hydrogen atom ([H]) | 453 |
| O-H | CCC=CC[O] + hydrogen atom ([H]) | 442 |
| C-H | [CH2]CC=CCO + hydrogen atom ([H]) | 425 |
| C-C | ethyl radical ([CH2]C) + [CH]=CCO | 421 |
| C-C | [CH]=CCC + [CH2]O | 411 |
| C-H | C[CH]C=CCO + hydrogen atom ([H]) | 355 |
| C-H | CCC=C[CH]O + hydrogen atom ([H]) | 340 |
| C-O | [CH2]C=CCC + hydroxyl radical ([OH]) | 332 |
| C-C | methyl radical ([CH3]) + [CH2]C=CCO | 314 |